# Proton affinities, calculated (gas phase, 298.15 K, machine-learned potential, ±2 kJ/mol)

## CC1C=N1

ion formed,atom,proton affinity (kJ/mol)
CC1C=[NH+]1,N,827.3

## C=Cc1cc(C#N)no1

ion formed,atom,proton affinity (kJ/mol)
C=Cc1cc(C#N)[nH+]o1,N,810.8
C=Cc1cc(C#[NH+])no1,N,770.2

## NCC(=O)CC(=O)O

ion formed,atom,proton affinity (kJ/mol)
[NH3+]CC(=O)CC(=O)O,N,917.6

## N#CN1CCC(c2ccccc2)CC1

ion formed,atom,proton affinity (kJ/mol)
[NH+]#CN1CCC(c2ccccc2)CC1,N,877.4
N#C[NH+]1CCC(c2ccccc2)CC1,N,822.3

## O=CC=CCO

ion formed,atom,proton affinity (kJ/mol)
OCC=CC=[OH+],O,853.1

## CP(C[Si](C)(C)C)c1nccs1

ion formed,atom,proton affinity (kJ/mol)
C[PH+](C[Si](C)(C)C)c1nccs1,P,962.4
CP(C[Si](C)(C)C)c1[nH+]ccs1,N,945.7